## Bonds broken and formed (computed, isolated molecules, 298.15 K, bond dissociation enthalpies in kcal/mol, ±0.5 kcal/mol)

CC(=O)NC=CCBr + F -> CC(=O)F + NC=CCBr
Broken: C-N in CC(=O)NC=CCBr 81.8, F-H in F 136.3
Formed: C-F in CC(=O)F 121.7, N-H in NC=CCBr 88.5
ΔH = 218.1 - 210.2 = 7.9 kcal/mol